## Bond strengths of OOCCOc1ccccc1, calculated (isolated molecules, 298.15 K, some bonds left out, ±0.5 kcal/mol)

| bond | radicals formed | bond dissociation enthalpy (kcal/mol) |
| --- | --- | --- |
| C-H | OOCCOc1cc[c]cc1 + hydrogen atom ([H]) | 113.8 |
| C-H | OOCCOc1[c]cccc1 + hydrogen atom ([H]) | 112.9 |
| C-H | OOCCOc1c[c]ccc1 + hydrogen atom ([H]) | 112.6 |
| C-O | [O]CCOO + phenyl radical ([c]1ccccc1) | 101.7 |
| C-H | OOC[CH]Oc1ccccc1 + hydrogen atom ([H]) | 96.0 |
| O-H | [O]OCCOc1ccccc1 + hydrogen atom ([H]) | 86.1 |
| C-O | [O]O + [CH2]COc1ccccc1 | 70.4 |
| C-O | [CH2]COO + phenoxy radical ([O]c1ccccc1) | 67.3 |
| O-O | hydroxyl radical ([OH]) + [O]CCOc1ccccc1 | 44.5 |